Calculated positions (bohr) and forces (hartree/bohr, ±0.00018), a distorted molecule. Atoms in the order of the SMILES, hydrogens last

**NC/C(O)=C/[C@H]1CO1**

Energy above the relaxed shape: 0.0496 hartree

atom  x (bohr)  y (bohr)  z (bohr)  Fx (hartree/bohr)  Fy (hartree/bohr)  Fz (hartree/bohr)
N1    5.056     1.827     -1.820    -0.0196            -0.1421            -0.1314
C2    3.915     -0.358    -0.542    0.0002             0.0276             0.0194
C3    1.182     0.092     0.031     -0.0771            0.0164             0.0285
O4    0.621     2.273     1.578     0.0957             -0.0361            -0.0243
C5    -0.882    -1.343    -0.719    0.0811             -0.0162            -0.0318
C6    -3.562    -1.037    -0.421    0.0179             0.0304             0.0700
C7    -4.578    -1.005    2.238     0.0137             0.0093             -0.0585
O8    -4.226    1.287     0.894     -0.0028            0.0056             0.0007
H9    5.070     3.291     -0.974    -0.0071            0.1199             0.0767
H10   4.099     2.015     -3.596    0.0230             0.0050             0.0386
H11   5.009     -0.459    1.227     -0.0086            -0.0105            -0.0028
H12   4.051     -2.123    -1.611    0.0059             0.0073             0.0003
H13   -1.090    2.497     1.617     -0.0612            0.0028             -0.0026
H14   -0.306    -2.934    -1.986    -0.0074            0.0119             0.0121
H15   -4.693    -1.370    -1.954    -0.0297            -0.0135            -0.0325
H16   -6.433    -1.452    2.442     -0.0527            -0.0134            0.0095
H17   -3.390    -1.404    3.729     0.0286             -0.0044            0.0282